# Reaction thermochemistry (computed, gas phase, 298.15 K, ±1.8 to 4 kJ/mol)

reaction	ΔH (kJ/mol)	ΔG (kJ/mol)	log10 K
CC(Cl)CCN + C (methane) ⇌ CCCN + CCCl (chloroethane)	27	18	-3.1
CC(Cl)CCN ⇌ CC=CCN + Cl (hydrogen chloride)	69	23	-4.0
CC(Cl)CCN + O (water) ⇌ CC(O)CCN + Cl (hydrogen chloride)	13	18	-3.1
CC(Cl)CCN ⇌ C=CCCN + Cl (hydrogen chloride)	75	31	-5.4
CC(Cl)CCN + ClCl (chlorine) ⇌ NCCC(Cl)CCl + Cl (hydrogen chloride)	-116	-114	20.0
CC(Cl)CCN + ClCl (chlorine) ⇌ CC(Cl)C(Cl)CN + Cl (hydrogen chloride)	-125	-122	21.4
NC(=O)C1CCC(=O)O1 + ClCl (chlorine) ⇌ NC(=O)C1(Cl)CCC(=O)O1 + Cl (hydrogen chloride)	-121	-119	20.8
NC(=O)C1CCC(=O)O1 + C (methane) ⇌ CC1CCC(=O)O1 + NC=O (formamide)	31	21	-3.7
NC(=O)C1CCC(=O)O1 + O (water) ⇌ N (ammonia) + O=C1CCC(C(=O)O)O1	23	23	-4.0
NC(=O)C1CCC(=O)O1 + ClCl (chlorine) ⇌ NC(=O)C1OC(=O)CC1Cl + Cl (hydrogen chloride)	-117	-114	20.0
CP(C)C(CO)CC(F)F + ClCl (chlorine) ⇌ CP(C)C(CC(F)F)C(O)Cl + Cl (hydrogen chloride)	-140	-138	24.1
CP(C)C(CO)CC(F)F ⇌ C=C(CC(F)F)P(C)C + O (water)	30	-18	3.1
CP(C)C(CO)CC(F)F + C (methane) ⇌ CCC(CO)P(C)C + FCF	34	26	-4.6
CP(C)C(CO)CC(F)F + C (methane) ⇌ CCC(F)F + CP(C)CCO	3	-8	1.5
CP(C)C(CO)CC(F)F ⇌ CP(C)C(C=O)CC(F)F + [H][H] (hydrogen)	59	22	-3.8
CP(C)C(CO)CC(F)F + ClCl (chlorine) ⇌ CP(C)C(Cl)(CO)CC(F)F + Cl (hydrogen chloride)	-132	-127	22.2
Cc1ccc(CC(N)=O)cc1 + O[N+](=O)[O-] (nitric acid) ⇌ Cc1ccc(CC(N)=O)cc1[N+](=O)[O-] + O (water)	-117	-107	18.8
Cc1ccc(CC(N)=O)cc1 + ClCl (chlorine) ⇌ Cc1ccc(CC(N)=O)c(Cl)c1 + Cl (hydrogen chloride)	-124	-120	21.1
Cc1ccc(CC(N)=O)cc1 + ClCl (chlorine) ⇌ Cc1ccc(C(Cl)C(N)=O)cc1 + Cl (hydrogen chloride)	-112	-108	18.8
Cc1ccc(CC(N)=O)cc1 + ClCl (chlorine) ⇌ NC(=O)Cc1ccc(CCl)cc1 + Cl (hydrogen chloride)	-113	-109	19.1
Cc1ccc(CC(N)=O)cc1 + O (water) ⇌ Cc1ccc(CC(=O)O)cc1 + N (ammonia)	10	11	-1.9
Cc1ccc(CC(N)=O)cc1 + C (methane) ⇌ CC(N)=O (acetamide) + Cc1ccc(C)cc1	14	0	-0.0
Cc1ccc(CC(N)=O)cc1 + ClCl (chlorine) ⇌ Cc1ccc(CC(N)=O)cc1Cl + Cl (hydrogen chloride)	-125	-120	21.1
Cc1ccc(CC(N)=O)cc1 + O[N+](=O)[O-] (nitric acid) ⇌ Cc1ccc(CC(N)=O)c([N+](=O)[O-])c1 + O (water)	-125	-115	20.1
CC(=O)CCCO + ClCl (chlorine) ⇌ CC(=O)CCC(O)Cl + Cl (hydrogen chloride)	-150	-146	25.6
CC(=O)CCCO + O (water) ⇌ CC(O)(O)CCCO	-21	30	-5.2
CC(=O)CCCO + C (methane) ⇌ CCC(C)=O (2-butanone) + CCO (ethanol)	17	4	-0.7
CC(=O)CCCO + CO (methanol) ⇌ COC(C)(O)CCCO	-35	24	-4.3
CC(=O)CCCO + C#N (hydrogen cyanide) ⇌ CC(O)(C#N)CCCO	-43	9	-1.5
CC(=O)CCCO ⇌ C=CCC(C)=O + O (water)	46	-4	0.7
CC(=O)CCCO + ClCl (chlorine) ⇌ O=C(CCl)CCCO + Cl (hydrogen chloride)	-105	-102	17.9
CC(=O)CCCO + [H][H] (hydrogen) ⇌ CC(O)CCCO	-55	-16	2.8
C=CC(NC(C)=O)SC=C[Si](C)(C)C + C=CC=C (1,3-butadiene) ⇌ C=CC(NC(C)=O)SC1CC=CCC1[Si](C)(C)C	-149	-84	14.7
C=CC(NC(C)=O)SC=C[Si](C)(C)C + ClCl (chlorine) ⇌ C=CC(NC(C)=O)SC=C[Si](C)(C)CCl + Cl (hydrogen chloride)	-111	-105	18.4
C=CC(NC(C)=O)SC=C[Si](C)(C)C + BrBr (bromine) ⇌ C=CC(NC(C)=O)SC(Br)C(Br)[Si](C)(C)C	-101	-50	8.7
C=CC(NC(C)=O)SC=C[Si](C)(C)C + C (methane) ⇌ C=C (ethylene) + CC(=O)NC(C)SC=C[Si](C)(C)C	16	12	-2.0
C=CC(NC(C)=O)SC=C[Si](C)(C)C + BrBr (bromine) ⇌ CC(=O)NC(SC=C[Si](C)(C)C)C(Br)CBr	-113	-62	10.8
C=CC(NC(C)=O)SC=C[Si](C)(C)C + O (water) ⇌ CC(=O)NC(CCO)SC=C[Si](C)(C)C	-39	8	-1.4
C=CC(NC(C)=O)SC=C[Si](C)(C)C + ClCl (chlorine) ⇌ C=CC(Cl)(NC(C)=O)SC=C[Si](C)(C)C + Cl (hydrogen chloride)	-101	-96	16.9
C=CC(NC(C)=O)SC=C[Si](C)(C)C + O (water) ⇌ C=CC(N)SC=C[Si](C)(C)C + CC(=O)O (acetic acid)	20	12	-2.1